**Isomers, computed (gas phase, 298.15 K)**

C8H9BFNO2 (±1 kJ/mol)

| isomer | ΔH relative to the lowest isomer listed (kJ/mol) |
| --- | --- |
| OB(O)[C@@H]1N[C@H]1c1ccc(F)cc1 | 0.0 |
| OB(O)[C@@H]1N[C@@H]1c1ccc(F)cc1 | 0.1 |

C4H6OS (±0.7 kJ/mol)

| isomer | ΔH relative to the lowest isomer listed (kJ/mol) |
| --- | --- |
| CC(=O)/C=C\S | 0.0 |
| CC(=O)/C=C/S | 8.8 |

C15H27N3O (±1.2 kJ/mol)

| isomer | ΔH relative to the lowest isomer listed (kJ/mol) |
| --- | --- |
| C1CC[C@@H]2[C@H](C1)NCN2CO[C@H]1C[C@H]2CCN[C@H]2C1 | 0.0 |
| C1CC[C@@H]2[C@H](C1)NCN2CO[C@H]1C[C@@H]2CCN[C@@H]2C1 | 0.6 |
| C1CC[C@@H]2[C@H](C1)NCN2CO[C@H]1C[C@H]2CCN[C@@H]2C1 | 42.9 |
| C1CC[C@@H]2[C@H](C1)NCN2CO[C@@H]1C[C@H]2CCN[C@@H]2C1 | 45.8 |

C16H16ClNO3S (±1.3 kJ/mol)

| isomer | ΔH relative to the lowest isomer listed (kJ/mol) |
| --- | --- |
| O=C(Oc1cc(CCl)c2ccoc2c1)[C@@H]1C[C@H]2CCN[C@H]2S1 | 0.0 |
| O=C(Oc1cc(CCl)c2ccoc2c1)[C@@H]1C[C@@H]2CCN[C@@H]2S1 | 9.4 |
| O=C(Oc1cc(CCl)c2ccoc2c1)[C@@H]1C[C@H]2CCN[C@@H]2S1 | 46.0 |
| O=C(Oc1cc(CCl)c2ccoc2c1)[C@@H]1C[C@@H]2CCN[C@H]2S1 | 47.2 |

C9H13N3O2 (±1 kJ/mol)

| isomer | ΔH relative to the lowest isomer listed (kJ/mol) |
| --- | --- |
| CO[C@@H]1CC[C@@H](Oc2ncncn2)C1 | 0.0 |
| CO[C@@H]1CC[C@H](Oc2ncncn2)C1 | 4.4 |

C11H14N4S2 (±3 kJ/mol)

| isomer | ΔH relative to the lowest isomer listed (kJ/mol) |
| --- | --- |
| CC[C@@H]1C[C@@H](CSc2ncsn2)c2cn[nH]c21 | 0.0 |
| CSc1ccc([C@@H](C)c2cnsn2)c(NN)c1 | 24.5 |

C10H10ClNO2 (±3 kJ/mol)

| isomer | ΔH relative to the lowest isomer listed (kJ/mol) |
| --- | --- |
| C/N=C(/CC(=O)O)c1ccc(Cl)cc1 | 0.0 |
| O=C(O)C[C@@H]1N[C@H]1c1ccc(Cl)cc1 | 48.2 |
| N#C[C@@](O)(CO)Cc1ccc(Cl)cc1 | 48.3 |

C11H9F2NOS (±3 kJ/mol)

| isomer | ΔH relative to the lowest isomer listed (kJ/mol) |
| --- | --- |
| CSc1ccc(O)c2nc(C(F)F)ccc12 | 0.0 |
| N#Cc1ccc(COC(=S)CC(F)F)cc1 | 90.5 |
| N#Cc1ccc(CC(=S)OCC(F)F)cc1 | 95.4 |
| FC(F)c1cc(CSc2ccccc2)no1 | 193.2 |